**Conformers (calculated, gas phase, atoms numbered as in the SMILES, hydrogens last, from a machine-learned potential, ±0.004 eV)**

N#Cc1ccc(COCCF)cc1:

conformer: shape, relative energy (eV)
- 1: C5-C6-C7-O8 157°; C6-C7-O8-C9 -74°; C7-O8-C9-C10 169°; O8-C9-C10-F11 -71°, 0.000
- 2: C5-C6-C7-O8 -132°; C6-C7-O8-C9 69°; C7-O8-C9-C10 175°; O8-C9-C10-F11 -71°, 0.023
- 3: C5-C6-C7-O8 -29°; C6-C7-O8-C9 174°; C7-O8-C9-C10 -177°; O8-C9-C10-F11 70°, 0.027
- 4: C5-C6-C7-O8 -147°; C6-C7-O8-C9 95°; C7-O8-C9-C10 -67°; O8-C9-C10-F11 78°, 0.069
- 5: C5-C6-C7-O8 -96°; C6-C7-O8-C9 -180°; C7-O8-C9-C10 179°; O8-C9-C10-F11 180°, 0.075

N#Cc1ccc(COCO)cc1:

- 1: C5-C6-C7-O8 -129°; C6-C7-O8-C9 70°; C7-O8-C9-O10 66°; O8-C9-O10-H19 66°, 0.000
- 2: C5-C6-C7-O8 16°; C6-C7-O8-C9 -177°; C7-O8-C9-O10 -66°; O8-C9-O10-H19 -67°, 0.008
- 3: C5-C6-C7-O8 -73°; C6-C7-O8-C9 -99°; C7-O8-C9-O10 62°; O8-C9-O10-H19 63°, 0.057
- 4: C5-C6-C7-O8 132°; C6-C7-O8-C9 -73°; C7-O8-C9-O10 85°; O8-C9-O10-H19 -73°, 0.099
- 5: C5-C6-C7-O8 -137°; C6-C7-O8-C9 65°; C7-O8-C9-O10 62°; O8-C9-O10-H19 -100°, 0.099

N#Cc1ccc(COCOC(F)(F)F)cc1:

- 1: C5-C6-C7-O8 -66°; C6-C7-O8-C9 -61°; C7-O8-C9-O10 -62°; O8-C9-O10-C11 -71°; C9-O10-C11-F12 -48°, 0.000
- 2: C5-C6-C7-O8 -136°; C6-C7-O8-C9 -172°; C7-O8-C9-O10 68°; O8-C9-O10-C11 65°; C9-O10-C11-F12 -78°, 0.012
- 3: C5-C6-C7-O8 -127°; C6-C7-O8-C9 71°; C7-O8-C9-O10 73°; O8-C9-O10-C11 -136°; C9-O10-C11-F12 -178°, 0.020
- 4: C5-C6-C7-O8 -128°; C6-C7-O8-C9 88°; C7-O8-C9-O10 -65°; O8-C9-O10-C11 -88°; C9-O10-C11-F12 56°, 0.044
- 5: C5-C6-C7-O8 135°; C6-C7-O8-C9 169°; C7-O8-C9-O10 69°; O8-C9-O10-C11 177°; C9-O10-C11-F12 180°, 0.083

N#Cc1ccc(COC[SiH3])cc1:

- 1: C5-C6-C7-O8 -137°; C6-C7-O8-C9 69°; C7-O8-C9-Si10 -178°, 0.000
- 2: C5-C6-C7-O8 178°; C6-C7-O8-C9 180°; C7-O8-C9-Si10 179°, 0.012
- 3: C5-C6-C7-O8 -39°; C6-C7-O8-C9 -71°; C7-O8-C9-Si10 -86°, 0.071
- 4: C5-C6-C7-O8 -13°; C6-C7-O8-C9 177°; C7-O8-C9-Si10 -88°, 0.086
- 5: C5-C6-C7-O8 -12°; C6-C7-O8-C9 175°; C7-O8-C9-Si10 75°, 0.088